# Calculated conformers (isolated molecules, atoms numbered as in the SMILES, hydrogens last, ±0.004 eV)

## C1CC[C@]2(O[C@@H]3N[C@H]4CCC[C@H]5CCO[C@]54O3)CCCO[C@H]2C1

{"conformer": "1", "shape": "C3-C4-O5-C6 -64°; C4-O5-C6-N7 -155°; O5 on C4 axial; C18 on C4 equatorial; O21 on C22 equatorial; C3 on C4 equatorial; O5 on C4 axial; C23 on C22 equatorial; N7 on C8 equatorial; C13 on C12 equatorial; O15 on C16 axial; O17 on C16 equatorial", "energy_above_the_lowest_ev": 0.000}
{"conformer": "2", "shape": "C3-C4-O5-C6 -59°; C4-O5-C6-N7 -147°; O5 on C4 axial; C18 on C4 equatorial; O21 on C22 equatorial; C3 on C4 equatorial; O5 on C4 axial; C23 on C22 equatorial; N7 on C8 equatorial; C13 on C12 equatorial; O15 on C16 axial; O17 on C16 equatorial", "energy_above_the_lowest_ev": 0.003}
{"conformer": "3", "shape": "C3-C4-O5-C6 -80°; C4-O5-C6-N7 -174°", "energy_above_the_lowest_ev": 0.076}
{"conformer": "4", "shape": "C3-C4-O5-C6 -62°; C4-O5-C6-N7 -132°", "energy_above_the_lowest_ev": 0.096}
{"conformer": "5", "shape": "C3-C4-O5-C6 -147°; C4-O5-C6-N7 -85°; O5 on C4 axial; C18 on C4 equatorial; O21 on C22 equatorial; C3 on C4 equatorial; O5 on C4 axial; C23 on C22 equatorial; N7 on C8 equatorial; C13 on C12 equatorial; O15 on C16 axial; O17 on C16 equatorial; hydrogen bond N7-H···O21 2.07 Å", "energy_above_the_lowest_ev": 0.102}

## C1CC[C@]23C[C@H]2CNC[C@@H]3C1

{"conformer": "1", "shape": "differs in other angles", "energy_above_the_lowest_ev": 0.000}
{"conformer": "2", "shape": "differs in other angles", "energy_above_the_lowest_ev": 0.011}
{"conformer": "3", "shape": "differs in other angles", "energy_above_the_lowest_ev": 0.091}
{"conformer": "4", "shape": "differs in other angles", "energy_above_the_lowest_ev": 0.111}
{"conformer": "5", "shape": "differs in other angles", "energy_above_the_lowest_ev": 0.215}

## C1CC[C@]23C[C@@H]2CNC[C@@H]3C1

{"conformer": "1", "shape": "differs in other angles", "energy_above_the_lowest_ev": 0.000}
{"conformer": "2", "shape": "differs in other angles", "energy_above_the_lowest_ev": 0.026}
{"conformer": "3", "shape": "differs in other angles", "energy_above_the_lowest_ev": 0.152}
{"conformer": "4", "shape": "differs in other angles", "energy_above_the_lowest_ev": 0.181}

## C1CC[C@]23C[C@H]2SC[C@H]3C1

{"conformer": "1", "shape": "C5 on C4 axial; C6 on C4 equatorial; C8 on C9 equatorial", "energy_above_the_lowest_ev": 0.000}
{"conformer": "2", "shape": "differs in other angles", "energy_above_the_lowest_ev": 0.247}

## C1CC[C@]23C[C@H]2SC[C@@H]3C1

{"conformer": "1", "shape": "C5 on C4 equatorial; C6 on C4 axial; C8 on C9 equatorial", "energy_above_the_lowest_ev": 0.000}
{"conformer": "2", "shape": "differs in other angles", "energy_above_the_lowest_ev": 0.251}
{"conformer": "3", "shape": "differs in other angles", "energy_above_the_lowest_ev": 0.287}

## C1CC[C@]23CC[C@H]2CC[C@H]3C1

{"conformer": "1", "shape": "C5 on C4 axial; C7 on C4 equatorial; C9 on C10 equatorial", "energy_above_the_lowest_ev": 0.000}
{"conformer": "2", "shape": "differs in other angles", "energy_above_the_lowest_ev": 0.221}